## Dissociation curves (computed, isolated molecules, molecules kept rigid in the shapes that they have in contact, zero with the same shapes far apart, machine-learned potential, ±0.1 kcal/mol)

### O=C(S)CO and formaldehyde, C=O, H···O

| distance (Å) | energy (kcal/mol) |
| --- | --- |
| 1.46 | -2.8 |
| 1.66 | -7.5 |
| 1.86 | -8.5 |
| 2.06 | -7.9 |
| 2.26 | -6.9 |
| 2.56 | -5.2 |
| 2.86 | -3.9 |
| 3.36 | -2.4 |
| 3.86 | -1.5 |
| 4.86 | -0.7 |
| 5.86 | -0.4 |
| 7.86 | -0.1 |

### methoxide, C[O-] and ethanol, CCO, O···H

| distance (Å) | energy (kcal/mol) |
| --- | --- |
| 0.97 | -8.9 |
| 1.17 | -33.3 |
| 1.37 | -37.8 |
| 1.57 | -35.6 |
| 1.77 | -31.3 |
| 2.07 | -24.7 |
| 2.37 | -19.1 |
| 2.87 | -12.7 |
| 3.37 | -8.8 |
| 4.37 | -4.8 |
| 5.37 | -2.9 |
| 7.37 | -1.4 |

### O=C1C[C@@H]1Br and ammonia, N, C···N

| distance (Å) | energy (kcal/mol) |
| --- | --- |
| 2.55 | -3.1 |
| 2.75 | -4.7 |
| 2.95 | -5.1 |
| 3.15 | -4.9 |
| 3.35 | -4.4 |
| 3.65 | -3.5 |
| 3.95 | -2.8 |
| 4.45 | -1.9 |
| 4.95 | -1.3 |
| 5.95 | -0.6 |
| 6.95 | -0.3 |
| 8.95 | -0.1 |

### tetramethylammonium, C[N+](C)(C)C and urea, NC(N)=O, C···O

| distance (Å) | energy (kcal/mol) |
| --- | --- |
| 2.79 | -16.2 |
| 2.99 | -19.1 |
| 3.19 | -19.9 |
| 3.39 | -19.4 |
| 3.59 | -18.3 |
| 3.89 | -16.3 |
| 4.19 | -14.2 |
| 4.69 | -11.4 |
| 5.19 | -9.2 |
| 6.19 | -6.4 |
| 7.19 | -4.8 |
| 9.19 | -2.9 |

### NC1=NCCO1 and ethylene, C=C, C···C

| distance (Å) | energy (kcal/mol) |
| --- | --- |
| 3.12 | -1.4 |
| 3.32 | -3.1 |
| 3.52 | -3.5 |
| 3.72 | -3.3 |
| 3.92 | -2.9 |
| 4.22 | -2.2 |
| 4.52 | -1.6 |
| 5.02 | -1.0 |
| 5.52 | -0.6 |
| 6.52 | -0.2 |
| 7.52 | -0.1 |
| 9.52 | 0.0 |

### C=C=CCOC and acetonitrile, CC#N, O···C

| distance (Å) | energy (kcal/mol) |
| --- | --- |
| 2.67 | -3.2 |
| 2.87 | -5.2 |
| 3.07 | -5.6 |
| 3.27 | -5.3 |
| 3.47 | -4.8 |
| 3.77 | -3.8 |
| 4.07 | -3.0 |
| 4.57 | -1.9 |
| 5.07 | -1.2 |
| 6.07 | -0.5 |
| 7.07 | -0.3 |
| 9.07 | -0.1 |